Bond dissociation enthalpy by substituent, computed (gas phase, 298.15 K, from a machine-learned potential, ±0.6 kcal/mol):

| substituent | molecule | product | bond dissociation enthalpy (kcal/mol) |
| --- | --- | --- | --- |
| formyl | N#CC(N)(C=O)Cc1ccc(N)cc1 | N#C[C](N)C=O + [CH2]c1ccc(N)cc1 | 48.7 |
| carboxy | N#CC(N)(Cc1ccc(N)cc1)C(=O)O | N#C[C](N)C(=O)O + [CH2]c1ccc(N)cc1 | 53.3 |
| propynyl | CC#CC(N)(C#N)Cc1ccc(N)cc1 | CC#C[C](N)C#N + [CH2]c1ccc(N)cc1 | 54.0 |
| H | N#CC(N)Cc1ccc(N)cc1 | N#C[CH]N + [CH2]c1ccc(N)cc1 | 62.7 |
| methoxymethyl | COCC(N)(C#N)Cc1ccc(N)cc1 | COC[C](N)C#N + [CH2]c1ccc(N)cc1 | 62.8 |
| fluoro | N#CC(N)(F)Cc1ccc(N)cc1 | N#C[C](N)F + [CH2]c1ccc(N)cc1 | 73.3 |